**Computed conformers (isolated molecules, atoms numbered as in the SMILES, hydrogens last, ±0.004 eV)**

O/N=C/C=C/Cc1ccccc1:

conformer	shape	energy above the lowest (eV)
1	H13-O1-N2-C3 180°; N2-C3-C4-C5 -180°; C4-C5-C6-C7 0°; C5-C6-C7-C8 -89°	0.000
2	H13-O1-N2-C3 180°; N2-C3-C4-C5 180°; C4-C5-C6-C7 1°; C5-C6-C7-C8 85°	0.001
3	H13-O1-N2-C3 -180°; N2-C3-C4-C5 -179°; C4-C5-C6-C7 -118°; C5-C6-C7-C8 -120°	0.003
4	H13-O1-N2-C3 180°; N2-C3-C4-C5 179°; C4-C5-C6-C7 -123°; C5-C6-C7-C8 65°	0.004

O/N=C/C=C\Cc1ccccc1:

conformer	shape	energy above the lowest (eV)
1	H13-O1-N2-C3 -180°; N2-C3-C4-C5 180°; C4-C5-C6-C7 -114°; C5-C6-C7-C8 -123°	0.000
2	H13-O1-N2-C3 -180°; N2-C3-C4-C5 180°; C4-C5-C6-C7 119°; C5-C6-C7-C8 -53°	0.001
3	H13-O1-N2-C3 180°; N2-C3-C4-C5 178°; C4-C5-C6-C7 -110°; C5-C6-C7-C8 62°	0.001